## Conformers, computed (isolated molecules, atoms numbered as in the SMILES, hydrogens last, ±0.1 kcal/mol)

### O=CCC(=O)/C=C/CCO

| conformer | shape | ΔE (kcal/mol) |
| --- | --- | --- |
| 1 | O1-C2-C3-C4 8°; C2-C3-C4-O5 116°; C3-C4-C6-C7 156°; C6-C7-C8-C9 89°; C7-C8-C9-O10 -66°; hydrogen bond O10-H···O1 2.27 Å | 0.00 |
| 2 | O1-C2-C3-C4 117°; C2-C3-C4-O5 93°; C3-C4-C6-C7 3°; C6-C7-C8-C9 119°; C7-C8-C9-O10 61° | 0.48 |
| 3 | O1-C2-C3-C4 -118°; C2-C3-C4-O5 -99°; C3-C4-C6-C7 -5°; C6-C7-C8-C9 116°; C7-C8-C9-O10 -65° | 0.57 |
| 4 | O1-C2-C3-C4 128°; C2-C3-C4-O5 -1°; C3-C4-C6-C7 0°; C6-C7-C8-C9 -121°; C7-C8-C9-O10 -61° | 0.67 |
| 5 | O1-C2-C3-C4 -128°; C2-C3-C4-O5 -4°; C3-C4-C6-C7 180°; C6-C7-C8-C9 -106°; C7-C8-C9-O10 66° | 1.06 |

### O=CCC(=O)/C=C\CCO

| conformer | shape | ΔE (kcal/mol) |
| --- | --- | --- |
| 1 | O1-C2-C3-C4 -134°; C2-C3-C4-O5 -62°; C3-C4-C6-C7 157°; C6-C7-C8-C9 97°; C7-C8-C9-O10 -59°; hydrogen bond O10-H···O5 1.98 Å | 0.00 |
| 2 | O1-C2-C3-C4 133°; C2-C3-C4-O5 61°; C3-C4-C6-C7 155°; C6-C7-C8-C9 96°; C7-C8-C9-O10 -58°; hydrogen bond O10-H···O5 1.99 Å | 0.14 |
| 3 | O1-C2-C3-C4 129°; C2-C3-C4-O5 9°; C3-C4-C6-C7 -155°; C6-C7-C8-C9 -96°; C7-C8-C9-O10 58°; hydrogen bond O10-H···O5 1.99 Å | 0.37 |
| 4 | O1-C2-C3-C4 -5°; C2-C3-C4-O5 -112°; C3-C4-C6-C7 149°; C6-C7-C8-C9 98°; C7-C8-C9-O10 -59°; hydrogen bond O10-H···O5 1.97 Å | 0.65 |
| 5 | O1-C2-C3-C4 130°; C2-C3-C4-O5 0°; C3-C4-C6-C7 165°; C6-C7-C8-C9 90°; C7-C8-C9-O10 61° | 1.92 |

### CS(=O)(=O)c1nc(C#N)no1

| conformer | shape | ΔE (kcal/mol) |
| --- | --- | --- |
| 1 | C1-S2-C5-N6 0° | 0.00 |
| 2 | C1-S2-C5-N6 179° | 1.87 |